Electron affinities of radicals, computed (isolated molecules, 298.15 K, ±0.02 eV)

| radical | anion | electron affinity (eV) |
| --- | --- | --- |
| [NH]CCC=CC(=O)CN | [NH-]CCC=CC(=O)CN | 1.273 |
| N[CH]C(=O)C=CCCN | N[CH-]C(=O)C=CCCN | 1.456 |
| [NH]CC(=O)C=CCCN | [NH-]CC(=O)C=CCCN | 1.513 |
| O=C[CH]C=CCc1ccccc1 | O=C[CH-]C=CCc1ccccc1 | 1.933 |
| CC(=O)CC([CH]C(=O)O)c1ccccc1 | CC(=O)CC([CH-]C(=O)O)c1ccccc1 | 2.146 |
| [O]CC=CO[N+](=O)[O-] | O=[N+]([O-])OC=CC[O-] | 2.494 |
| CC(=O)[CH]C(CC(=O)O)c1ccccc1 | CC(=O)[CH-]C(CC(=O)O)c1ccccc1 | 2.920 |
| CC(=O)CC(CC([O])=O)c1ccccc1 | CC(=O)CC(CC(=O)[O-])c1ccccc1 | 3.746 |